Bond dissociation enthalpies, calculated (gas phase, 298.15 K, ±2 kJ/mol)

CC(C)(C)c1nc2ccc(C(N)=O)cc2[nH]1

bond: radicals formed | bond dissociation enthalpy (kJ/mol)
C-C: methyl radical, [CH3] + C[C](C)c1nc2ccc(C(N)=O)cc2[nH]1 | 315.6
C-C: tert-butyl radical, C[C](C)C + NC(=O)c1ccc2n[c][nH]c2c1 | 446.8
C-C: CC(C)(C)c1nc2cc[c]cc2[nH]1 + N[C]=O | 427.4
C-N: CC(C)(C)c1nc2ccc([C]=O)cc2[nH]1 + amino radical, [NH2] | 408.7
C-H: [CH2]C(C)(C)c1nc2ccc(C(N)=O)cc2[nH]1 + hydrogen atom, [H] | 426.3
C-H: CC(C)(C)c1nc2[c]cc(C(N)=O)cc2[nH]1 + hydrogen atom, [H] | 479.4
C-H: CC(C)(C)c1nc2c[c]c(C(N)=O)cc2[nH]1 + hydrogen atom, [H] | 464.0
N-H: CC(C)(C)c1nc2ccc(C([NH])=O)cc2[nH]1 + hydrogen atom, [H] | 460.7
C-H: CC(C)(C)c1nc2ccc(C(N)=O)[c]c2[nH]1 + hydrogen atom, [H] | 470.7
N-H: CC(C)(C)C1=Nc2ccc(C(N)=O)cc2[N]1 + hydrogen atom, [H] | 415.7

C=Cc1cccc(C(=O)OCC(C)(C)C)c1

C-C: vinyl radical, [CH]=C + CC(C)(C)COC(=O)c1c[c]ccc1 | 485.8
C-C: C=Cc1c[c]ccc1 + CC(C)(C)CO[C]=O | 450.1
C-O: C=Cc1cccc([C]=O)c1 + CC(C)(C)C[O] | 419.1
C-O: C=Cc1cccc(C([O])=O)c1 + [CH2]C(C)(C)C | 380.7
C-C: [CH2]OC(=O)c1cccc(C=C)c1 + tert-butyl radical, C[C](C)C | 366.8
C-C: C=Cc1cccc(C(=O)OC[C](C)C)c1 + methyl radical, [CH3] | 369.4
C-H: [CH]=Cc1cccc(C(=O)OCC(C)(C)C)c1 + hydrogen atom, [H] | 464.1
C-H: C=[C]c1cccc(C(=O)OCC(C)(C)C)c1 + hydrogen atom, [H] | 433.5
C-H: C=Cc1[c]ccc(C(=O)OCC(C)(C)C)c1 + hydrogen atom, [H] | 472.8
C-H: C=Cc1c[c]cc(C(=O)OCC(C)(C)C)c1 + hydrogen atom, [H] | 472.5
C-H: C=Cc1cc[c]c(C(=O)OCC(C)(C)C)c1 + hydrogen atom, [H] | 476.5
C-H: C=Cc1cccc(C(=O)O[CH]C(C)(C)C)c1 + hydrogen atom, [H] | 412.5
C-H: [CH2]C(C)(C)COC(=O)c1cccc(C=C)c1 + hydrogen atom, [H] | 429.7
C-H: C=Cc1[c]c(C(=O)OCC(C)(C)C)ccc1 + hydrogen atom, [H] | 472.4

O=P(O)(O)C1CC(C2CC2)CO1

O-P: O=[P](O)C1CC(C2CC2)CO1 + hydroxyl radical, [OH] | 507.0
C-P: O=[P](O)O + [CH]1CC(C2CC2)CO1 | 355.3
C-C: O=P(O)(O)C1C[CH]CO1 + [CH]1CC1 | 412.2
O-H: [O]P(=O)(O)C1CC(C2CC2)CO1 + hydrogen atom, [H] | 484.0
C-H: O=P(O)(O)[C]1CC(C2CC2)CO1 + hydrogen atom, [H] | 381.2
C-H: O=P(O)(O)C1[CH]C(C2CC2)CO1 + hydrogen atom, [H] | 412.3
C-H: O=P(O)(O)C1C[C](C2CC2)CO1 + hydrogen atom, [H] | 406.1
C-H: O=P(O)(O)C1CC([C]2CC2)CO1 + hydrogen atom, [H] | 447.0
C-H: O=P(O)(O)C1CC(C2[CH]C2)CO1 + hydrogen atom, [H] | 455.9
C-H: O=P(O)(O)C1CC(C2CC2)[CH]O1 + hydrogen atom, [H] | 402.3

COP(=O)(OC)c1cccc(CC(C)=O)c1

C-O: methyl radical, [CH3] + COP([O])(=O)c1cccc(CC(C)=O)c1 | 379.2
O-P: methoxy radical, C[O] + CO[P](=O)c1cccc(CC(C)=O)c1 | 457.5
C-P: CO[P](=O)OC + CC(=O)Cc1c[c]ccc1 | 434.1
C-C: COP(=O)(OC)c1c[c]ccc1 + [CH2]C(C)=O | 407.5
C-C: [CH2]c1cccc(P(=O)(OC)OC)c1 + acetyl radical, C[C]=O | 298.9
C-C: COP(=O)(OC)c1cccc(C[C]=O)c1 + methyl radical, [CH3] | 355.6
C-H: [CH2]OP(=O)(OC)c1cccc(CC(C)=O)c1 + hydrogen atom, [H] | 415.2
C-H: COP(=O)(OC)c1[c]ccc(CC(C)=O)c1 + hydrogen atom, [H] | 474.9
C-H: COP(=O)(OC)c1c[c]cc(CC(C)=O)c1 + hydrogen atom, [H] | 472.4
C-H: COP(=O)(OC)c1cc[c]c(CC(C)=O)c1 + hydrogen atom, [H] | 472.4
C-H: COP(=O)(OC)c1cccc([CH]C(C)=O)c1 + hydrogen atom, [H] | 351.7
C-H: [CH2]C(=O)Cc1cccc(P(=O)(OC)OC)c1 + hydrogen atom, [H] | 402.8
C-H: COP(=O)(OC)c1[c]c(CC(C)=O)ccc1 + hydrogen atom, [H] | 473.8

C#Cc1ccccc1S

C-C: [C]#C + Sc1[c]cccc1 | 589.8
C-S: C#Cc1[c]cccc1 + sulfanyl radical, [SH] | 376.9
C-H: [C]#Cc1ccccc1S + hydrogen atom, [H] | 538.2
C-H: C#Cc1[c]cccc1S + hydrogen atom, [H] | 475.7
C-H: C#Cc1c[c]ccc1S + hydrogen atom, [H] | 475.3
C-H: C#Cc1cc[c]cc1S + hydrogen atom, [H] | 472.5
C-H: C#Cc1ccc[c]c1S + hydrogen atom, [H] | 474.6
S-H: C#Cc1ccccc1[S] + hydrogen atom, [H] | 347.1

CC(=O)N1CCC(N(C)C)CC1

C-C: methyl radical, [CH3] + CN(C)C1CCN([C]=O)CC1 | 359.4
C-N: acetyl radical, C[C]=O + CN(C)C1CC[N]CC1 | 382.2
C-N: CC(=O)N1CC[CH]CC1 + C[N]C | 324.4
C-N: C[N]C1CCN(C(C)=O)CC1 + methyl radical, [CH3] | 321.1
C-H: [CH2]C(=O)N1CCC(N(C)C)CC1 + hydrogen atom, [H] | 414.8
C-H: CC(=O)N1[CH]CC(N(C)C)CC1 + hydrogen atom, [H] | 384.7
C-H: CC(=O)N1C[CH]C(N(C)C)CC1 + hydrogen atom, [H] | 419.1
C-H: CC(=O)N1CC[C](N(C)C)CC1 + hydrogen atom, [H] | 383.4
C-H: [CH2]N(C)C1CCN(C(C)=O)CC1 + hydrogen atom, [H] | 388.4

N#Cc1cccc(Br)c1

C-C: [C]#N + Brc1c[c]ccc1 | 554.1
C-Br: N#Cc1c[c]ccc1 + bromine atom, [Br] | 340.8
C-H: N#Cc1[c]ccc(Br)c1 + hydrogen atom, [H] | 482.1
C-H: N#Cc1c[c]cc(Br)c1 + hydrogen atom, [H] | 475.1
C-H: N#Cc1cc[c]c(Br)c1 + hydrogen atom, [H] | 478.9
C-H: N#Cc1[c]c(Br)ccc1 + hydrogen atom, [H] | 484.8

CC(=O)Nc1ccnc([N+](=O)[O-])n1

C-C: methyl radical, [CH3] + O=[C]Nc1ccnc([N+](=O)[O-])n1 | 379.4
C-N: acetyl radical, C[C]=O + [NH]c1ccnc([N+](=O)[O-])n1 | 388.4
C-N: CC([NH])=O + O=[N+]([O-])c1n[c]ccn1 | 479.2
C-H: [CH2]C(=O)Nc1ccnc([N+](=O)[O-])n1 + hydrogen atom, [H] | 410.5
N-H: CC(=O)[N]c1ccnc([N+](=O)[O-])n1 + hydrogen atom, [H] | 464.3
C-H: CC(=O)Nc1[c]cnc([N+](=O)[O-])n1 + hydrogen atom, [H] | 485.5
C-H: CC(=O)Nc1c[c]nc([N+](=O)[O-])n1 + hydrogen atom, [H] | 458.5
C-N: CC(=O)Nc1ccn[c]n1 + O=[N+][O-] | 270.2